Reaction energies, calculated (gas phase, 298.15 K, from a machine-learned potential, ±2 kJ/mol)

{"reaction": "CC(C)CS(C)(=O)=O + C (methane) = CC (ethane) + CCCS(C)(=O)=O", "type": "exchange of groups with methane", "heat_of_reaction_kj_per_mol": 15.5}